Molecules heated until they break, 1.5 ps at each temperature, calculated

| SMILES | first breaks at (K) | bonds broken | pieces |
| --- | --- | --- | --- |
| BNC(=O)C1CC12CC2NNC(F)(F)C(=O)OS | 2500 | 2 C–C, N–H and O–S | C8H11BF2N3O3 and HS |
| O=C(Cl)C(F)(F)OC(=O)[Si](C(=O)OC(F)(F)C(=O)Cl)(C(=O)OC(F)(F)C(=O)Cl)C(=O)OC(F)(F)C(=O)Cl | 1800 | C–O and C–Si | C11Cl4F8O11Si and CO (carbon monoxide) |
| O=C(Cl)c1ccc2ccc3c(F)c([SiH2]C#COC4CCCCC4)cc4ccc1c2c43 | 3200 | 2 C–C, C–O and Si–H | C19H9ClFO2Si, C4H7 and C2H4 |
| C=CC(C)(C)PC12C3C4C5C(C1C53PNNC(C)(C)C)C42[SiH2]Br | 2500 | 3 C–C and C–P | C12H20BrN2P2Si and C5H9 |
| B1NB(SOC#Cc2ccccc2)NBN1SOC#Cc1ccccc1 | 1800 | 2 O–S | 2 C8H5O and B3H4N3S2 |
| CC(C)(C)C=CC1CC(C(=O)OC(=O)Oc2ccccc2)CC(C(F)(F)N=[N+]=[N-])C1 | 3200 | C–C and 2 C–O | C13H20F2N3, C6H5O, CO2 (carbon dioxide) and CO (carbon monoxide) |
| O=[N+]([O-])C12C3C4C1([N+](=O)[O-])C1([N+](=O)[O-])C4([N+](=O)[O-])C3([N+](=O)[O-])C21[N+](=O)[O-] | 2500 | C–N | C8H2N5O10 and NO2 |
| C=Cc1cc2c(C#CC(=O)NC34CC(Br)(C3)C4)c(NNNCC(C)(C)C)c(OOC(C)(C)C)c(C=CSSC#CS)c2c(SSNS)c1C(=O)P | 1800 | C–C and O–O | C30H32BrN5O3PS6, C3H6O and CH3 |